## Calculated reaction energies (gas phase, 298.15 K, ±0.4 kcal/mol)

| reaction | type | reaction enthalpy (kcal/mol) |
| --- | --- | --- |
| CO[SiH2]O + chlorine (ClCl) → O[SiH2]OCCl + hydrogen chloride (Cl) | chlorination of a saturated carbon | -31.7 |